Computed effects of one substituent (isolated molecules, 298.15 K, machine-learned potential, ±0.02 eV):

Bond dissociation enthalpy:

{"substituent": "vinyl", "molecule": "C=CCC(=O)C(=O)Cc1cccs1", "product": "[CH2]C=C + O=[C]C(=O)Cc1cccs1", "bond_dissociation_enthalpy_ev": 2.977}
{"substituent": "phenoxy", "molecule": "O=C(COc1ccccc1)C(=O)Cc1cccs1", "product": "O=[C]C(=O)Cc1cccs1 + [CH2]Oc1ccccc1", "bond_dissociation_enthalpy_ev": 3.450}
{"substituent": "4-pyridyl", "molecule": "O=C(Cc1ccncc1)C(=O)Cc1cccs1", "product": "O=[C]C(=O)Cc1cccs1 + [CH2]c1ccncc1", "bond_dissociation_enthalpy_ev": 3.229}
{"substituent": "H", "molecule": "CC(=O)C(=O)Cc1cccs1", "product": "[CH3] + O=[C]C(=O)Cc1cccs1", "bond_dissociation_enthalpy_ev": 3.665}
{"substituent": "4-chlorophenyl", "molecule": "O=C(Cc1ccc(Cl)cc1)C(=O)Cc1cccs1", "product": "O=[C]C(=O)Cc1cccs1 + [CH2]c1ccc(Cl)cc1", "bond_dissociation_enthalpy_ev": 3.213}
{"substituent": "trifluoromethyl", "molecule": "O=C(Cc1cccs1)C(=O)CC(F)(F)F", "product": "O=[C]C(=O)Cc1cccs1 + [CH2]C(F)(F)F", "bond_dissociation_enthalpy_ev": 3.587}
{"substituent": "oxiranyl", "molecule": "O=C(Cc1cccs1)C(=O)CC1CO1", "product": "O=[C]C(=O)Cc1cccs1 + [CH2]C1CO1", "bond_dissociation_enthalpy_ev": 3.491}
{"substituent": "methoxycarbonyl", "molecule": "COC(=O)CC(=O)C(=O)Cc1cccs1", "product": "[CH2]C(=O)OC + O=[C]C(=O)Cc1cccs1", "bond_dissociation_enthalpy_ev": 3.448}
{"substituent": "benzyl", "molecule": "O=C(CCc1ccccc1)C(=O)Cc1cccs1", "product": "O=[C]C(=O)Cc1cccs1 + [CH2]Cc1ccccc1", "bond_dissociation_enthalpy_ev": 3.728}
{"substituent": "dimethylphosphino", "molecule": "CP(C)CC(=O)C(=O)Cc1cccs1", "product": "[CH2]P(C)C + O=[C]C(=O)Cc1cccs1", "bond_dissociation_enthalpy_ev": 3.572}

{"substituent": "vinyl", "molecule": "C=CC(O)C(=O)OCOC(C)=O", "product": "C=C[CH]C(=O)OCOC(C)=O + [OH]", "bond_dissociation_enthalpy_ev": 3.333}
{"substituent": "ethynyl", "molecule": "C#CC(O)C(=O)OCOC(C)=O", "product": "C#C[CH]C(=O)OCOC(C)=O + [OH]", "bond_dissociation_enthalpy_ev": 3.400}
{"substituent": "trifluoromethyl", "molecule": "CC(=O)OCOC(=O)C(O)C(F)(F)F", "product": "CC(=O)OCOC(=O)[CH]C(F)(F)F + [OH]", "bond_dissociation_enthalpy_ev": 4.071}
{"substituent": "H", "molecule": "CC(=O)OCOC(=O)CO", "product": "[CH2]C(=O)OCOC(C)=O + [OH]", "bond_dissociation_enthalpy_ev": 3.926}
{"substituent": "hydroxymethyl", "molecule": "CC(=O)OCOC(=O)C(O)CO", "product": "CC(=O)OCOC(=O)[CH]CO + [OH]", "bond_dissociation_enthalpy_ev": 3.975}
{"substituent": "dimethylamino", "molecule": "CC(=O)OCOC(=O)C(O)N(C)C", "product": "CC(=O)OCOC(=O)[CH]N(C)C + [OH]", "bond_dissociation_enthalpy_ev": 3.420}
{"substituent": "aminomethyl", "molecule": "CC(=O)OCOC(=O)C(O)CN", "product": "CC(=O)OCOC(=O)[CH]CN + [OH]", "bond_dissociation_enthalpy_ev": 3.968}
{"substituent": "isopropyl", "molecule": "CC(=O)OCOC(=O)C(O)C(C)C", "product": "CC(=O)OCOC(=O)[CH]C(C)C + [OH]", "bond_dissociation_enthalpy_ev": 3.952}
{"substituent": "fluoro", "molecule": "CC(=O)OCOC(=O)C(O)F", "product": "CC(=O)OCOC(=O)[CH]F + [OH]", "bond_dissociation_enthalpy_ev": 4.251}
{"substituent": "acetamido", "molecule": "CC(=O)NC(O)C(=O)OCOC(C)=O", "product": "CC(=O)N[CH]C(=O)OCOC(C)=O + [OH]", "bond_dissociation_enthalpy_ev": 3.482}
{"substituent": "carboxy", "molecule": "CC(=O)OCOC(=O)C(O)C(=O)O", "product": "CC(=O)OCOC(=O)[CH]C(=O)O + [OH]", "bond_dissociation_enthalpy_ev": 3.785}
{"substituent": "nitro", "molecule": "CC(=O)OCOC(=O)C(O)[N+](=O)[O-]", "product": "CC(=O)OCOC(=O)[CH][N+](=O)[O-] + [OH]", "bond_dissociation_enthalpy_ev": 4.219}
{"substituent": "benzyl", "molecule": "CC(=O)OCOC(=O)C(O)Cc1ccccc1", "product": "CC(=O)OCOC(=O)[CH]Cc1ccccc1 + [OH]", "bond_dissociation_enthalpy_ev": 3.893}
{"substituent": "acetyl", "molecule": "CC(=O)OCOC(=O)C(O)C(C)=O", "product": "CC(=O)[CH]C(=O)OCOC(C)=O + [OH]", "bond_dissociation_enthalpy_ev": 3.796}
{"substituent": "ethyl", "molecule": "CCC(O)C(=O)OCOC(C)=O", "product": "CC[CH]C(=O)OCOC(C)=O + [OH]", "bond_dissociation_enthalpy_ev": 3.904}
{"substituent": "formyl", "molecule": "CC(=O)OCOC(=O)C(O)C=O", "product": "CC(=O)OCOC(=O)[CH]C=O + [OH]", "bond_dissociation_enthalpy_ev": 3.719}
{"substituent": "cyano", "molecule": "CC(=O)OCOC(=O)C(O)C#N", "product": "CC(=O)OCOC(=O)[CH]C#N + [OH]", "bond_dissociation_enthalpy_ev": 3.574}
{"substituent": "methoxycarbonyl", "molecule": "COC(=O)C(O)C(=O)OCOC(C)=O", "product": "COC(=O)[CH]C(=O)OCOC(C)=O + [OH]", "bond_dissociation_enthalpy_ev": 3.959}
{"substituent": "cyclopropyl", "molecule": "CC(=O)OCOC(=O)C(O)C1CC1", "product": "CC(=O)OCOC(=O)[CH]C1CC1 + [OH]", "bond_dissociation_enthalpy_ev": 3.757}
{"substituent": "mercapto", "molecule": "CC(=O)OCOC(=O)C(O)S", "product": "CC(=O)OCOC(=O)[CH]S + [OH]", "bond_dissociation_enthalpy_ev": 3.505}
{"substituent": "methylthio", "molecule": "CSC(O)C(=O)OCOC(C)=O", "product": "CS[CH]C(=O)OCOC(C)=O + [OH]", "bond_dissociation_enthalpy_ev": 3.559}
{"substituent": "phenyl", "molecule": "CC(=O)OCOC(=O)C(O)c1ccccc1", "product": "CC(=O)OCOC(=O)[CH]c1ccccc1 + [OH]", "bond_dissociation_enthalpy_ev": 3.509}
{"substituent": "carbamoyl", "molecule": "CC(=O)OCOC(=O)C(O)C(N)=O", "product": "CC(=O)OCOC(=O)[CH]C(N)=O + [OH]", "bond_dissociation_enthalpy_ev": 3.827}
{"substituent": "chloro", "molecule": "CC(=O)OCOC(=O)C(O)Cl", "product": "CC(=O)OCOC(=O)[CH]Cl + [OH]", "bond_dissociation_enthalpy_ev": 3.914}
{"substituent": "methyl", "molecule": "CC(=O)OCOC(=O)C(C)O", "product": "C[CH]C(=O)OCOC(C)=O + [OH]", "bond_dissociation_enthalpy_ev": 3.905}
{"substituent": "acetoxy", "molecule": "CC(=O)OCOC(=O)C(O)OC(C)=O", "product": "CC(=O)O[CH]C(=O)OCOC(C)=O + [OH]", "bond_dissociation_enthalpy_ev": 4.010}
{"substituent": "bromo", "molecule": "CC(=O)OCOC(=O)C(O)Br", "product": "CC(=O)OCOC(=O)[CH]Br + [OH]", "bond_dissociation_enthalpy_ev": 3.959}
{"substituent": "tert-butyl", "molecule": "CC(=O)OCOC(=O)C(O)C(C)(C)C", "product": "CC(=O)OCOC(=O)[CH]C(C)(C)C + [OH]", "bond_dissociation_enthalpy_ev": 3.923}
{"substituent": "hydroxy", "molecule": "CC(=O)OCOC(=O)C(O)O", "product": "CC(=O)OCOC(=O)[CH]O + [OH]", "bond_dissociation_enthalpy_ev": 3.691}
{"substituent": "amino", "molecule": "CC(=O)OCOC(=O)C(N)O", "product": "CC(=O)OCOC(=O)[CH]N + [OH]", "bond_dissociation_enthalpy_ev": 3.430}
{"substituent": "methylsulfonyl", "molecule": "CC(=O)OCOC(=O)C(O)S(C)(=O)=O", "product": "CC(=O)OCOC(=O)[CH]S(C)(=O)=O + [OH]", "bond_dissociation_enthalpy_ev": 4.036}
{"substituent": "methoxy", "molecule": "COC(O)C(=O)OCOC(C)=O", "product": "CO[CH]C(=O)OCOC(C)=O + [OH]", "bond_dissociation_enthalpy_ev": 3.928}

Proton affinity:

{"substituent": "dimethylamino", "molecule": "CN(C)c1cc(CN)[nH]n1", "product": "CN(C)c1cc(CN)[nH][nH+]1", "proton_affinity_ev": 10.119}
{"substituent": "acetyl", "molecule": "CC(=O)c1cc(CN)[nH]n1", "product": "CC(=O)c1cc(CN)[nH][nH+]1", "proton_affinity_ev": 9.548}
{"substituent": "fluoro", "molecule": "NCc1cc(F)n[nH]1", "product": "NCc1cc(F)[nH+][nH]1", "proton_affinity_ev": 9.335}
{"substituent": "benzyl", "molecule": "NCc1cc(Cc2ccccc2)n[nH]1", "product": "NCc1cc(Cc2ccccc2)[nH+][nH]1", "proton_affinity_ev": 10.025}
{"substituent": "hydroxymethyl", "molecule": "NCc1cc(CO)n[nH]1", "product": "NCc1cc(CO)[nH+][nH]1", "proton_affinity_ev": 9.900}
{"substituent": "chloro", "molecule": "NCc1cc(Cl)n[nH]1", "product": "NCc1cc(Cl)[nH+][nH]1", "proton_affinity_ev": 9.450}
{"substituent": "vinyl", "molecule": "C=Cc1cc(CN)[nH]n1", "product": "C=Cc1cc(CN)[nH][nH+]1", "proton_affinity_ev": 9.781}
{"substituent": "mercapto", "molecule": "NCc1cc(S)n[nH]1", "product": "NCc1cc(S)[nH+][nH]1", "proton_affinity_ev": 9.630}
{"substituent": "formyl", "molecule": "NCc1cc(C=O)n[nH]1", "product": "NCc1cc(C=O)[nH+][nH]1", "proton_affinity_ev": 9.372}
{"substituent": "isopropyl", "molecule": "CC(C)c1cc(CN)[nH]n1", "product": "CC(C)c1cc(CN)[nH][nH+]1", "proton_affinity_ev": 9.937}
{"substituent": "tert-butyl", "molecule": "CC(C)(C)c1cc(CN)[nH]n1", "product": "CC(C)(C)c1cc(CN)[nH][nH+]1", "proton_affinity_ev": 9.974}
{"substituent": "bromo", "molecule": "NCc1cc(Br)n[nH]1", "product": "NCc1cc(Br)[nH+][nH]1", "proton_affinity_ev": 9.487}
{"substituent": "methylthio", "molecule": "CSc1cc(CN)[nH]n1", "product": "CSc1cc(CN)[nH][nH+]1", "proton_affinity_ev": 9.782}
{"substituent": "trifluoromethyl", "molecule": "NCc1cc(C(F)(F)F)n[nH]1", "product": "NCc1cc(C(F)(F)F)[nH+][nH]1", "proton_affinity_ev": 9.219}
{"substituent": "cyclopropyl", "molecule": "NCc1cc(C2CC2)n[nH]1", "product": "NCc1cc(C2CC2)[nH+][nH]1", "proton_affinity_ev": 9.937}
{"substituent": "carbamoyl", "molecule": "NCc1cc(C(N)=O)n[nH]1", "product": "NCc1cc(C(N)=O)[nH+][nH]1", "proton_affinity_ev": 9.522}
{"substituent": "carboxy", "molecule": "NCc1cc(C(=O)O)n[nH]1", "product": "NCc1cc(C(=O)O)[nH+][nH]1", "proton_affinity_ev": 9.470}
{"substituent": "ethynyl", "molecule": "C#Cc1cc(CN)[nH]n1", "product": "C#Cc1cc(CN)[nH][nH+]1", "proton_affinity_ev": 9.637}
{"substituent": "cyano", "molecule": "N#Cc1cc(CN)[nH]n1", "product": "N#Cc1cc(CN)[nH][nH+]1", "proton_affinity_ev": 9.045}
{"substituent": "amino", "molecule": "NCc1cc(N)n[nH]1", "product": "NCc1cc(N)[nH+][nH]1", "proton_affinity_ev": 9.925}
{"substituent": "hydroxy", "molecule": "NCc1cc(O)n[nH]1", "product": "NCc1cc(O)[nH+][nH]1", "proton_affinity_ev": 9.652}
{"substituent": "acetoxy", "molecule": "CC(=O)Oc1cc(CN)[nH]n1", "product": "CC(=O)Oc1cc(CN)[nH][nH+]1", "proton_affinity_ev": 9.852}
{"substituent": "H", "molecule": "NCc1ccn[nH]1", "product": "NCc1cc[nH+][nH]1", "proton_affinity_ev": 9.685}
{"substituent": "phenyl", "molecule": "NCc1cc(-c2ccccc2)n[nH]1", "product": "NCc1cc(-c2ccccc2)[nH+][nH]1", "proton_affinity_ev": 9.875}
{"substituent": "methoxycarbonyl", "molecule": "COC(=O)c1cc(CN)[nH]n1", "product": "COC(=O)c1cc(CN)[nH][nH+]1", "proton_affinity_ev": 9.663}
{"substituent": "ethyl", "molecule": "CCc1cc(CN)[nH]n1", "product": "CCc1cc(CN)[nH][nH+]1", "proton_affinity_ev": 9.896}
{"substituent": "acetamido", "molecule": "CC(=O)Nc1cc(CN)[nH]n1", "product": "CC(=O)Nc1cc(CN)[nH][nH+]1", "proton_affinity_ev": 10.013}
{"substituent": "methyl", "molecule": "Cc1cc(CN)[nH]n1", "product": "Cc1cc(CN)[nH][nH+]1", "proton_affinity_ev": 9.859}
{"substituent": "methoxy", "molecule": "COc1cc(CN)[nH]n1", "product": "COc1cc(CN)[nH][nH+]1", "proton_affinity_ev": 9.819}
{"substituent": "nitro", "molecule": "NCc1cc([N+](=O)[O-])n[nH]1", "product": "NCc1cc([N+](=O)[O-])[nH+][nH]1", "proton_affinity_ev": 9.023}
{"substituent": "methylsulfonyl", "molecule": "CS(=O)(=O)c1cc(CN)[nH]n1", "product": "CS(=O)(=O)c1cc(CN)[nH][nH+]1", "proton_affinity_ev": 9.318}